Effects of one substituent, calculated (isolated molecules, 298.15 K, ±2 kJ/mol):

**Bond dissociation enthalpy**

{"substituent": "trimethylsilyl", "molecule": "C[Si](C)(C)BC[Si](C)(C)C", "product": "[BH][Si](C)(C)C + [CH2][Si](C)(C)C", "bond_dissociation_enthalpy_kj_per_mol": 434.1}
{"substituent": "isopropyl", "molecule": "CC(C)BC[Si](C)(C)C", "product": "[BH]C(C)C + [CH2][Si](C)(C)C", "bond_dissociation_enthalpy_kj_per_mol": 447.7}
{"substituent": "H", "molecule": "BC[Si](C)(C)C", "product": "[BH2] + [CH2][Si](C)(C)C", "bond_dissociation_enthalpy_kj_per_mol": 450.2}
{"substituent": "aminomethyl", "molecule": "C[Si](C)(C)CBCN", "product": "[CH2][Si](C)(C)C + [BH]CN", "bond_dissociation_enthalpy_kj_per_mol": 450.7}
{"substituent": "carboxy", "molecule": "C[Si](C)(C)CBC(=O)O", "product": "[CH2][Si](C)(C)C + [BH]C(=O)O", "bond_dissociation_enthalpy_kj_per_mol": 450.8}
{"substituent": "hydroxymethyl", "molecule": "C[Si](C)(C)CBCO", "product": "[CH2][Si](C)(C)C + [BH]CO", "bond_dissociation_enthalpy_kj_per_mol": 452.1}

**Deprotonation enthalpy**

{"substituent": "2-hydroxyethyl", "molecule": "CC(C)CC(CO)CCO", "product": "CC(C)CC(C[O-])CCO", "deprotonation_enthalpy_kj_per_mol": 1494.3}
{"substituent": "hydroxy", "molecule": "CC(C)CC(O)CO", "product": "CC(C)CC(O)C[O-]", "deprotonation_enthalpy_kj_per_mol": 1518.5}
{"substituent": "4-fluorophenyl", "molecule": "CC(C)CC(CO)c1ccc(F)cc1", "product": "CC(C)CC(C[O-])c1ccc(F)cc1", "deprotonation_enthalpy_kj_per_mol": 1530.3}
{"substituent": "ethynyl", "molecule": "C#CC(CO)CC(C)C", "product": "C#CC(C[O-])CC(C)C", "deprotonation_enthalpy_kj_per_mol": 1546.6}
{"substituent": "tert-butyl", "molecule": "CC(C)CC(CO)C(C)(C)C", "product": "CC(C)CC(C[O-])C(C)(C)C", "deprotonation_enthalpy_kj_per_mol": 1548.7}
{"substituent": "4-aminophenyl", "molecule": "CC(C)CC(CO)c1ccc(N)cc1", "product": "CC(C)CC(C[O-])c1ccc(N)cc1", "deprotonation_enthalpy_kj_per_mol": 1549.3}
{"substituent": "aminomethyl", "molecule": "CC(C)CC(CN)CO", "product": "CC(C)CC(CN)C[O-]", "deprotonation_enthalpy_kj_per_mol": 1550.3}
{"substituent": "H", "molecule": "CC(C)CCCO", "product": "CC(C)CCC[O-]", "deprotonation_enthalpy_kj_per_mol": 1568.8}

**Proton affinity**

{"substituent": "cyano", "molecule": "N#Cc1ncccc1Cc1ccccc1", "product": "N#Cc1[nH+]cccc1Cc1ccccc1", "proton_affinity_kj_per_mol": 896.8}
{"substituent": "fluoro", "molecule": "Fc1ncccc1Cc1ccccc1", "product": "Fc1[nH+]cccc1Cc1ccccc1", "proton_affinity_kj_per_mol": 907.1}
{"substituent": "chloro", "molecule": "Clc1ncccc1Cc1ccccc1", "product": "Clc1[nH+]cccc1Cc1ccccc1", "proton_affinity_kj_per_mol": 925.4}
{"substituent": "bromo", "molecule": "Brc1ncccc1Cc1ccccc1", "product": "Brc1[nH+]cccc1Cc1ccccc1", "proton_affinity_kj_per_mol": 928.6}
{"substituent": "carboxy", "molecule": "O=C(O)c1ncccc1Cc1ccccc1", "product": "O=C(O)c1[nH+]cccc1Cc1ccccc1", "proton_affinity_kj_per_mol": 931.4}
{"substituent": "mercapto", "molecule": "Sc1ncccc1Cc1ccccc1", "product": "Sc1[nH+]cccc1Cc1ccccc1", "proton_affinity_kj_per_mol": 944.9}
{"substituent": "methoxycarbonyl", "molecule": "COC(=O)c1ncccc1Cc1ccccc1", "product": "COC(=O)c1[nH+]cccc1Cc1ccccc1", "proton_affinity_kj_per_mol": 962.3}
{"substituent": "vinyl", "molecule": "C=Cc1ncccc1Cc1ccccc1", "product": "C=Cc1[nH+]cccc1Cc1ccccc1", "proton_affinity_kj_per_mol": 963.4}
{"substituent": "cyclopropyl", "molecule": "c1ccc(Cc2cccnc2C2CC2)cc1", "product": "c1ccc(Cc2ccc[nH+]c2C2CC2)cc1", "proton_affinity_kj_per_mol": 968.5}
{"substituent": "ethyl", "molecule": "CCc1ncccc1Cc1ccccc1", "product": "CCc1[nH+]cccc1Cc1ccccc1", "proton_affinity_kj_per_mol": 971.7}
{"substituent": "hydroxymethyl", "molecule": "OCc1ncccc1Cc1ccccc1", "product": "OCc1[nH+]cccc1Cc1ccccc1", "proton_affinity_kj_per_mol": 972.0}
{"substituent": "aminomethyl", "molecule": "NCc1ncccc1Cc1ccccc1", "product": "NCc1[nH+]cccc1Cc1ccccc1", "proton_affinity_kj_per_mol": 998.3}